## Tautomeric equilibria, calculated (isolated molecules, 298.15 K, from a machine-learned potential, ±1.5 kJ/mol)

tautomer A	tautomer B	ΔH (A to B) (kJ/mol)	ΔG (A to B) (kJ/mol)
CCC(=O)C=CCBr	CC=C(O)C=CCBr	34	33
C=CCC(O)=CC(C)=O	C=CC=C(O)C=C(C)O	51	52
C=CCC(O)=CC(C)=O	C=CCC(=O)C=C(C)O	0	2
C=CCC(O)=CC(C)=O	C=C(O)C=C(O)C=CC	53	55
C=CCC(O)=CC(C)=O	CC=CC(=O)CC(C)=O	-6	-7
O=C(O)CC(=O)CO	O=CC(O)CC(=O)O	5	5
O=C(O)CC(=O)CO	O=C(C=C(O)O)CO	18	21
O=C(O)CC(=O)CO	O=CC(O)C=C(O)O	93	95
O=C(O)CC(=O)CO	O=C(O)CC(O)=CO	22	23
Cc1nnnn1C(N)=O	Cc1nnnn1C(=N)O	68	70
CC(=O)NC=CBr	C=C(O)NC=CBr	102	103
CC(=O)NC=CBr	CC(O)=NC=CBr	60	60
O=[N+]([O-])COC(F)(F)F	[O-][N+](O)=COC(F)(F)F	68	65